# Conformers, calculated (gas phase, atoms numbered as in the SMILES, hydrogens last, ±0.004 eV)

## O=C(O/C=N/c1cnsn1)c1cnno1

| conformer | shape | energy above the lowest (eV) |
| --- | --- | --- |
| 1 | O1-C2-O3-C4 -2°; C2-O3-C4-N5 178°; C4-N5-C6-C7 165°; O1-C2-C11-C12 180° | 0.000 |
| 2 | O1-C2-O3-C4 -1°; C2-O3-C4-N5 178°; C4-N5-C6-C7 175°; O1-C2-C11-C12 0° | 0.014 |

18
O=C(O/C=N/c1cnsn1)c1cnno1 conformer 1, 0.000 eV
O -0.280 1.558 1.958
C -0.979 0.788 1.373
O -0.605 0.022 0.306
C 0.676 0.182 -0.147
N 1.030 -0.554 -1.108
C 2.329 -0.372 -1.597
C 2.948 -1.321 -2.452
N 4.170 -0.984 -2.819
S 4.489 0.453 -2.124
N 3.090 0.680 -1.336
C -2.390 0.504 1.680
C -3.303 -0.326 1.121
N -4.465 -0.161 1.836
N -4.297 0.687 2.749
O -2.958 1.155 2.694
H 1.267 0.933 0.364
H 2.497 -2.240 -2.791
H -3.218 -1.004 0.294

18
O=C(O/C=N/c1cnsn1)c1cnno1 conformer 2, 0.014 eV
O 2.310 0.176 -0.196
C 1.376 0.833 -0.556
O 0.069 0.541 -0.345
C -0.203 -0.618 0.333
N -1.418 -0.859 0.565
C -1.716 -2.046 1.245
C -3.040 -2.355 1.654
N -3.145 -3.511 2.281
S -1.649 -4.152 2.332
N -0.833 -2.980 1.565
C 1.520 2.094 -1.300
C 2.643 2.739 -1.698
N 2.228 3.874 -2.351
N 0.972 3.936 -2.363
O 0.456 2.796 -1.688
H 0.656 -1.221 0.604
H -3.903 -1.730 1.487
H 3.677 2.484 -1.569

## O=C(OCB(O)O)c1cnn[nH]1

| conformer | shape | energy above the lowest (eV) |
| --- | --- | --- |
| 1 | O1-C2-O3-C4 4°; C2-O3-C4-B5 -69°; O3-C4-B5-O6 -20°; C4-B5-O6-H15 3°; C4-B5-O7-H16 177° | 0.000 |
| 2 | O1-C2-O3-C4 -1°; C2-O3-C4-B5 174°; O3-C4-B5-O6 178°; C4-B5-O6-H15 0°; C4-B5-O7-H16 0° | 0.032 |
| 3 | O1-C2-O3-C4 -1°; C2-O3-C4-B5 -57°; O3-C4-B5-O6 156°; C4-B5-O6-H15 176°; C4-B5-O7-H16 178° | 0.049 |
| 4 | O1-C2-O3-C4 -1°; C2-O3-C4-B5 -180°; O3-C4-B5-O6 -2°; C4-B5-O6-H15 -180°; C4-B5-O7-H16 180° | 0.112 |

18
O=C(OCB(O)O)c1cnn[nH]1 conformer 1, 0.000 eV
O 0.204 0.705 -1.410
C 0.381 -0.125 -0.557
O -0.600 -0.699 0.161
C -1.936 -0.287 -0.237
B -2.253 1.223 0.126
O -1.568 1.922 1.070
O -3.311 1.792 -0.499
C 1.694 -0.637 -0.157
C 2.966 -0.316 -0.565
N 3.847 -1.091 0.116
N 3.183 -1.875 0.925
N 1.888 -1.606 0.766
H -2.595 -0.965 0.301
H -2.059 -0.465 -1.304
H -0.847 1.433 1.466
H -3.470 2.690 -0.200
H 3.280 0.410 -1.292
H 1.194 -2.110 1.291

18
O=C(OCB(O)O)c1cnn[nH]1 conformer 2, 0.032 eV
O 0.081 -2.076 0.067
C 0.429 -0.922 0.054
O -0.391 0.123 -0.101
C -1.788 -0.211 -0.275
B -2.629 1.135 -0.275
O -3.974 1.130 -0.459
O -2.040 2.336 -0.082
C 1.823 -0.504 0.212
C 2.501 0.692 0.207
N 3.820 0.441 0.400
N 3.990 -0.850 0.524
N 2.795 -1.421 0.411
H -2.092 -0.883 0.529
H -1.899 -0.769 -1.206
H -4.351 0.262 -0.593
H -1.093 2.246 0.039
H 2.126 1.690 0.075
H 2.689 -2.420 0.473

18
O=C(OCB(O)O)c1cnn[nH]1 conformer 3, 0.049 eV
O 1.164 0.738 -0.263
C 0.438 0.060 0.431
O -0.037 -1.131 0.095
C 0.369 -1.565 -1.224
B -0.048 -0.547 -2.362
O 0.687 -0.589 -3.506
O -1.148 0.225 -2.150
C -0.010 0.486 1.759
C -0.805 -0.043 2.747
N -0.857 0.840 3.777
N -0.133 1.887 3.473
N 0.378 1.677 2.262
H -0.125 -2.527 -1.351
H 1.445 -1.731 -1.229
H 0.392 -0.009 -4.208
H -1.356 0.850 -2.845
H -1.328 -0.980 2.771
H 0.974 2.358 1.823

18
O=C(OCB(O)O)c1cnn[nH]1 conformer 4, 0.112 eV
O -1.249 1.638 -0.806
C -0.938 0.523 -0.460
O 0.232 0.173 0.066
C 1.183 1.245 0.207
B 2.523 0.700 0.836
O 2.611 -0.609 1.184
O 3.511 1.628 0.980
C -1.836 -0.630 -0.580
C -1.754 -1.969 -0.284
N -2.927 -2.559 -0.627
N -3.729 -1.649 -1.119
N -3.077 -0.490 -1.092
H 1.364 1.697 -0.769
H 0.751 2.032 0.827
H 3.449 -0.879 1.560
H 4.330 1.311 1.363
H -0.937 -2.519 0.143
H -3.506 0.356 -1.428

## O=C(OC[C@H](CO)CB(O)O)c1csc([N+](=O)[O-])c1

| conformer | shape | energy above the lowest (eV) |
| --- | --- | --- |
| 1 | O1-C2-O3-C4 1°; C2-O3-C4-C5 -173°; O3-C4-C5-C6 -177°; C4-C5-C6-O7 58°; C5-C6-O7-H25 69° | 0.000 |
| 2 | O1-C2-O3-C4 -1°; C2-O3-C4-C5 -82°; O3-C4-C5-C6 -62°; C4-C5-C6-O7 -67°; C5-C6-O7-H25 178° | 0.042 |
| 3 | O1-C2-O3-C4 -1°; C2-O3-C4-C5 -83°; O3-C4-C5-C6 -48°; C4-C5-C6-O7 -49°; C5-C6-O7-H25 81°; hydrogen bond O11-H···O7 1.79 Å | 0.045 |
| 4 | O1-C2-O3-C4 0°; C2-O3-C4-C5 -174°; O3-C4-C5-C6 -173°; C4-C5-C6-O7 179°; C5-C6-O7-H25 162° | 0.171 |
| 5 | O1-C2-O3-C4 3°; C2-O3-C4-C5 178°; O3-C4-C5-C6 -62°; C4-C5-C6-O7 81°; C5-C6-O7-H25 175° | 0.268 |

## O=C(OCC(F)(F)F)[C@H]1CCC[C@H]2CCC[C@H]21

| conformer | shape | energy above the lowest (eV) |
| --- | --- | --- |
| 1 | O1-C2-O3-C4 -2°; C2-O3-C4-C5 -105°; O3-C4-C5-F6 -180°; O1-C2-C9-C10 -16°; C2 on C9 equatorial; C14 on C13 equatorial; C16 on C17 axial | 0.000 |
| 2 | O1-C2-O3-C4 0°; C2-O3-C4-C5 178°; O3-C4-C5-F6 -60°; O1-C2-C9-C10 -151°; C2 on C9 equatorial; C14 on C13 equatorial; C16 on C17 axial | 0.054 |
| 3 | O1-C2-O3-C4 4°; C2-O3-C4-C5 102°; O3-C4-C5-F6 -180°; O1-C2-C9-C10 -156°; C2 on C9 equatorial; C14 on C13 equatorial; C16 on C17 axial | 0.063 |
| 4 | O1-C2-O3-C4 -3°; C2-O3-C4-C5 -103°; O3-C4-C5-F6 179°; O1-C2-C9-C10 167°; C2 on C9 equatorial; C14 on C13 equatorial; C16 on C17 axial | 0.065 |
| 5 | O1-C2-O3-C4 -4°; C2-O3-C4-C5 -175°; O3-C4-C5-F6 179°; O1-C2-C9-C10 -29°; C2 on C9 axial; C14 on C13 axial; C16 on C17 equatorial | 0.145 |